# Deprotonation enthalpies of CC(=O)OCNC(=O)NCN, calculated (isolated molecules, 298.15 K, ±2 kJ/mol)

ion formed: atom, deprotonation enthalpy (kJ/mol)
CC(=O)OCNC(=O)[N-]CN: N, 1468
CC(=O)OC[N-]C(=O)NCN: N, 1469
[CH2-]C(=O)OCNC(=O)NCN: C, 1511
CC(=O)OCNC(=O)NC[NH-]: N, 1579